Proton affinity by substituent (calculated, isolated molecules, 298.15 K, from a machine-learned potential, ±0.5 kcal/mol)

substituent,molecule,product,proton affinity (kcal/mol)
nitro,CCCNc1cccc([N+](=O)[O-])c1,CCC[NH2+]c1cccc([N+](=O)[O-])c1,211.8
ethynyl,C#Cc1cccc(NCCC)c1,C#Cc1cccc([NH2+]CCC)c1,220.2
vinyl,C=Cc1cccc(NCCC)c1,C=Cc1cccc([NH2+]CCC)c1,222.7
methylthio,CCCNc1cccc(SC)c1,CCC[NH2+]c1cccc(SC)c1,223.1
tert-butyl,CCCNc1cccc(C(C)(C)C)c1,CCC[NH2+]c1cccc(C(C)(C)C)c1,225.0